Bond dissociation enthalpies, computed (isolated molecules, 298.15 K, some bonds left out, from a machine-learned potential, ±0.6 kcal/mol)

C#CCNC(=O)C(N)OC(C)=O:

bond: radicals formed, bond dissociation enthalpy (kcal/mol)
- C-C: [C]#C + [CH2]NC(=O)C(N)OC(C)=O, 115.5
- C-N: C#C[CH2] + CC(=O)OC(N)C([NH])=O, 86.1
- C-N: C#CC[NH] + CC(=O)OC(N)[C]=O, 101.0
- C-C: C#CCN[C]=O + CC(=O)O[CH]N, 85.8
- C-N: C#CCNC(=O)[CH]OC(C)=O + amino radical ([NH2]), 86.1
- C-O: C#CCNC(=O)[CH]N + CC([O])=O, 78.3
- C-O: C#CCNC(=O)C(N)[O] + acetyl radical (C[C]=O), 98.8
- C-C: C#CCNC(=O)C(N)O[C]=O + methyl radical ([CH3]), 94.0
- C-H: [C]#CCNC(=O)C(N)OC(C)=O + hydrogen atom ([H]), 133.8
- C-H: C#C[CH]NC(=O)C(N)OC(C)=O + hydrogen atom ([H]), 82.2
- N-H: C#CC[N]C(=O)C(N)OC(C)=O + hydrogen atom ([H]), 111.6
- C-H: C#CCNC(=O)[C](N)OC(C)=O + hydrogen atom ([H]), 90.0
- N-H: C#CCNC(=O)C([NH])OC(C)=O + hydrogen atom ([H]), 103.8
- C-H: C#CCNC(=O)C(N)OC([CH2])=O + hydrogen atom ([H]), 98.5

CC(=O)CNC(=O)c1cccc(O)c1:

- C-C: methyl radical ([CH3]) + O=[C]CNC(=O)c1cccc(O)c1, 87.4
- C-C: acetyl radical (C[C]=O) + [CH2]NC(=O)c1cccc(O)c1, 78.3
- C-N: [CH2]C(C)=O + [NH]C(=O)c1cccc(O)c1, 90.7
- C-N: CC(=O)C[NH] + O=[C]c1cccc(O)c1, 98.0
- C-C: CC(=O)CN[C]=O + Oc1c[c]ccc1, 102.6
- C-O: CC(=O)CNC(=O)c1c[c]ccc1 + hydroxyl radical ([OH]), 112.1
- C-H: [CH2]C(=O)CNC(=O)c1cccc(O)c1 + hydrogen atom ([H]), 96.3
- N-H: CC(=O)C[N]C(=O)c1cccc(O)c1 + hydrogen atom ([H]), 109.1
- C-H: CC(=O)CNC(=O)c1[c]ccc(O)c1 + hydrogen atom ([H]), 112.3
- C-H: CC(=O)CNC(=O)c1c[c]cc(O)c1 + hydrogen atom ([H]), 112.9
- C-H: CC(=O)CNC(=O)c1cc[c]c(O)c1 + hydrogen atom ([H]), 114.2
- O-H: CC(=O)CNC(=O)c1cccc([O])c1 + hydrogen atom ([H]), 88.7
- C-H: CC(=O)CNC(=O)c1[c]c(O)ccc1 + hydrogen atom ([H]), 114.3

C=CCC1C(=O)NC1c1ccco1:

- C-C: vinyl radical ([CH]=C) + [CH2]C1C(=O)NC1c1ccco1, 100.6
- C-C: allyl radical ([CH2]C=C) + O=C1[CH]C(c2ccco2)N1, 77.6
- C-C: C=CCC1[CH]NC1=O + [c]1ccco1, 111.6
- C-H: [CH]=CCC1C(=O)NC1c1ccco1 + hydrogen atom ([H]), 111.7
- C-H: C=[C]CC1C(=O)NC1c1ccco1 + hydrogen atom ([H]), 108.3
- C-H: C=C[CH]C1C(=O)NC1c1ccco1 + hydrogen atom ([H]), 86.1
- C-H: C=CC[C]1C(=O)NC1c1ccco1 + hydrogen atom ([H]), 97.9
- N-H: C=CCC1C(=O)[N]C1c1ccco1 + hydrogen atom ([H]), 109.9
- C-H: C=CCC1[C](c2ccco2)NC1=O + hydrogen atom ([H]), 85.7
- C-H: C=CCC1C(=O)NC1c1[c]cco1 + hydrogen atom ([H]), 120.0
- C-H: C=CCC1C(=O)NC1c1c[c]co1 + hydrogen atom ([H]), 120.0
- C-H: C=CCC1C(=O)NC1c1cc[c]o1 + hydrogen atom ([H]), 119.9